Enthalpies of isomers (calculated, isolated molecules, 298.15 K)

**C4H8N2O3 (±1.7 kJ/mol)**

isomer: relative enthalpy (kJ/mol)
- CO/C(C)=N/C[N+](=O)[O-]: 24
- N[C@@H](CC=O)C[N+](=O)[O-]: 0
- NC/C=C/CO[N+](=O)[O-]: 166
- C/N=C(\C[N+](=O)[O-])OC: 54

**C7H12O3 (±0.8 kJ/mol)**

- CC(=O)[C@@H]1CO[C@@H](CO)C1: 0
- CC(=O)[C@@H]1CO[C@H](CO)C1: 1

**C9H19NO3 (±2 kJ/mol)**

- CC(C)(C)CNC(=O)[C@@H](O)CCO: 0
- CO[C@@](O)(CC(C)(C)C)NC(C)=O: 4
- CCOCO[C@@H]1CC[C@H](O)C[C@@H]1N: 98
- CO[C@@]1(C)C[C@](OC)(N(C)C)CO1: 192
- CCO[C@@H]1C[C@H](OC)CC[C@H]1NO: 268
- C[C@@H](CCCO)OC(=O)CN(C)C: 85
- CN(C)COC(=O)OCC(C)(C)C: 44
- CC(C)(NCCO)C1OCCCO1: 128
- CN(C)[C@@H](O)C(=O)OCC(C)(C)C: 60
- CN(C)COC(=O)[C@@H](O)C(C)(C)C: 58
- COC(CNC(C)=O)(OC)C(C)C: 77
- COC(CC(N)=O)(OC)C(C)(C)C: 69

**C7H16N4OS (±1 kJ/mol)**

- ON[C@@H]1CCN[C@@]2(S)NCN[C@@H]2C1: 17
- ON[C@@H]1CCN[C@]2(S)NCN[C@@H]2C1: 0
- ON[C@@H]1CCN[C@@]2(S)NCN[C@H]2C1: 8
- ON[C@@H]1CCN[C@]2(S)NCN[C@H]2C1: 5

**C15H25F3N2OS (±1.3 kJ/mol)**

- ON[C@@H]1NCCC[C@@H]2[C@H]3CC[C@H](C(F)(F)F)C[C@@H]3CC[C@@H]2S1: 6
- ON[C@@H]1NCCC[C@@H]2[C@@H]3CC[C@@H](C(F)(F)F)C[C@@H]3CC[C@H]2S1: 0
- ON[C@@H]1NCCC[C@@H]2[C@@H]3CC[C@H](C(F)(F)F)C[C@@H]3CC[C@H]2S1: 16
- ON[C@@H]1NCCC[C@@H]2[C@H]3CC[C@@H](C(F)(F)F)C[C@@H]3CC[C@@H]2S1: 3

**C8H12O3 (±0.9 kJ/mol)**

- C=C(C)/C(O)=C\C(=O)CCO: 55
- C=C(C)/C(O)=C/C(=O)CCO: 0